Calculated heats of reaction (isolated molecules, 298.15 K, ±0.02 to 0.05 eV)

reaction: type | ΔH (eV) | ΔG (eV)
NC(N)C(=O)NCO + chlorine, ClCl = NC(N)C(=O)NC(O)Cl + hydrogen chloride, Cl: chlorination of a saturated carbon | -1.387 | -1.348
NC(N)C(=O)NCO = NC(N)C(=O)NC=O + hydrogen, [H][H]: loss of hydrogen from the alcohol | 0.510 | 0.116
NC(N)C(=O)NCO + water, O = NC(N)C(=O)O + NCO: hydrolysis of the C(=O)-N bond | 0.363 | 0.307
NC(N)C(=O)NCO + chlorine, ClCl = NC(N)(Cl)C(=O)NCO + hydrogen chloride, Cl: chlorination of a saturated carbon | -1.444 | -1.423
COC(=N)Cc1ccc(Cl)cc1 + chlorine, ClCl = COC(=N)Cc1ccc(Cl)cc1Cl + hydrogen chloride, Cl: chlorination of the aromatic ring | -1.251 | -1.214
COC(=N)Cc1ccc(Cl)cc1 + nitric acid, O[N+](=O)[O-] = COC(=N)Cc1ccc(Cl)cc1[N+](=O)[O-] + water, O: nitration of the aromatic ring with nitric acid | -1.108 | -1.026
COC(=N)Cc1ccc(Cl)cc1 + chlorine, ClCl = N=C(Cc1ccc(Cl)cc1)OCCl + hydrogen chloride, Cl: chlorination of a saturated carbon | -1.204 | -1.173
COC(=N)Cc1ccc(Cl)cc1 + chlorine, ClCl = COC(=N)C(Cl)c1ccc(Cl)cc1 + hydrogen chloride, Cl: chlorination of a saturated carbon | -1.148 | -1.118
CS(=O)(=O)C1COC(F)C1 + chlorine, ClCl = CS(=O)(=O)C1CC(F)OC1Cl + hydrogen chloride, Cl: chlorination of a saturated carbon | -1.285 | -1.240
CS(=O)(=O)C1COC(F)C1 + chlorine, ClCl = CS(=O)(=O)C1COC(F)(Cl)C1 + hydrogen chloride, Cl: chlorination of a saturated carbon | -1.280 | -1.220
C=CCC(O)CC(C)C + hydrogen bromide, Br = CC(C)CC(O)CCCBr: addition of hydrogen bromide to the C=C bond | -0.727 | -0.272
C=CCC(O)CC(C)C + hydrogen chloride, Cl = CC(C)CC(O)CCCCl: addition of hydrogen chloride to the C=C bond | -0.622 | -0.184
C=CCC(O)CC(C)C + hydrogen chloride, Cl = CC(C)CC(O)CC(C)Cl: addition of hydrogen chloride to the C=C bond | -0.746 | -0.292
C=CCC(O)CC(C)C + hydrogen bromide, Br = CC(C)CC(O)CC(C)Br: addition of hydrogen bromide to the C=C bond | -0.885 | -0.411
C=CCC(=O)N(C)CNC(C)=O + hydrogen chloride, Cl = CC(=O)NCN(C)C(=O)CCCCl: addition of hydrogen chloride to the C=C bond | -0.688 | -0.232
C=CCC(=O)N(C)CNC(C)=O + water, O = CC(=O)NCN(C)C(=O)CCCO: addition of water to the C=C bond | -0.521 | 0.029
C=CCC(=O)N(C)CNC(C)=O + chlorine, ClCl = C=CCC(=O)N(C)C(Cl)NC(C)=O + hydrogen chloride, Cl: chlorination of a saturated carbon | -1.228 | -1.203
C=CCC(=O)N(C)CNC(C)=O + hydrogen, [H][H] = CCCC(=O)N(C)CNC(C)=O: hydrogenation of the C=C bond | -1.337 | -0.967
N#CC(Cl)Cc1cccs1 + chlorine, ClCl = N#CC(Cl)Cc1ccc(Cl)s1 + hydrogen chloride, Cl: chlorination of the aromatic ring | -1.082 | -1.061
N#CC(Cl)Cc1cccs1 + water, O = NC(=O)C(Cl)Cc1cccs1: addition of water to the C≡N bond | -0.995 | -0.485
N#CC(Cl)Cc1cccs1 + chlorine, ClCl = N#CC(Cl)Cc1cc(Cl)cs1 + hydrogen chloride, Cl: chlorination of the aromatic ring | -1.174 | -1.146
N#CC(Cl)Cc1cccs1 + nitric acid, O[N+](=O)[O-] = N#CC(Cl)Cc1sccc1[N+](=O)[O-] + water, O: nitration of the aromatic ring with nitric acid | -1.256 | -1.169
CC(c1ccccc1)N1CCc2cnc(C#CC3CC3)cc21 + chlorine, ClCl = CC(c1ccccc1)N1CC(Cl)c2cnc(C#CC3CC3)cc21 + hydrogen chloride, Cl: chlorination of a saturated carbon | -1.289 | -1.256
CC(c1ccccc1)N1CCc2cnc(C#CC3CC3)cc21 + methane, C = C(#CC1CC1)c1cc2c(cn1)CCN2Cc1ccccc1 + ethane, CC: exchange of groups with methane | 0.186 | 0.117
CC(c1ccccc1)N1CCc2cnc(C#CC3CC3)cc21 + hydrogen, [H][H] = CC(C)C#Cc1cc2c(cn1)CCN2C(C)c1ccccc1: opening of the three-membered ring with hydrogen | -1.607 | -1.259
CC(c1ccccc1)N1CCc2cnc(C#CC3CC3)cc21 + methane, C = CCN1CCc2cnc(C#CC3CC3)cc21 + toluene, Cc1ccccc1: exchange of groups with methane | 0.193 | 0.009
CC(=O)NC(=O)C(=O)C1CCC1 + hydrogen, [H][H] = CCC(C)C(=O)C(=O)NC(C)=O: opening of the four-membered ring with hydrogen | -1.521 | -1.192
CC(=O)NC(=O)C(=O)C1CCC1 + water, O = acetamide, CC(N)=O + O=C(O)C(=O)C1CCC1: hydrolysis of the C(=O)-N bond | 0.044 | -0.078
CC(=O)NC(=O)C(=O)C1CCC1 + methylamine, CN = CN=C(C(=O)NC(C)=O)C1CCC1 + water, O: imine formation with methylamine | -0.111 | -0.035
CC(=O)NC(=O)C(=O)C1CCC1 + water, O = acetic acid, CC(=O)O + NC(=O)C(=O)C1CCC1: hydrolysis of the C(=O)-N bond | -0.154 | -0.252
Oc1cc2ccccc2[nH]1 + nitric acid, O[N+](=O)[O-] = O=[N+]([O-])c1ccc2cc(O)[nH]c2c1 + water, O: nitration of the aromatic ring with nitric acid | -1.423 | -1.359
Oc1cc2ccccc2[nH]1 + chlorine, ClCl = Oc1cc2ccc(Cl)cc2[nH]1 + hydrogen chloride, Cl: chlorination of the aromatic ring | -1.278 | -1.257
Oc1cc2ccccc2[nH]1 + chlorine, ClCl = Oc1cc2cccc(Cl)c2[nH]1 + hydrogen chloride, Cl: chlorination of the aromatic ring | -1.323 | -1.300
Oc1cc2ccccc2[nH]1 + nitric acid, O[N+](=O)[O-] = O=[N+]([O-])c1cccc2cc(O)[nH]c12 + water, O: nitration of the aromatic ring with nitric acid | -1.486 | -1.406
CCc1cccc(NC(=O)CCO)c1 + methane, C = CCC(=O)Nc1cccc(CC)c1 + methanol, CO: exchange of groups with methane | 0.353 | 0.225
CCc1cccc(NC(=O)CCO)c1 + water, O = CCc1cccc(N)c1 + O=C(O)CCO: hydrolysis of the C(=O)-N bond | 0.108 | 0.025
CCc1cccc(NC(=O)CCO)c1 + chlorine, ClCl = CC(Cl)c1cccc(NC(=O)CCO)c1 + hydrogen chloride, Cl: chlorination of a saturated carbon | -1.301 | -1.262
CCc1cccc(NC(=O)CCO)c1 = CCc1cccc(NC(=O)CC=O)c1 + hydrogen, [H][H]: loss of hydrogen from the alcohol | 0.827 | 0.436
Nc1ncc(Br)nn1 + chlorine, ClCl = Nc1nnc(Br)c(Cl)n1 + hydrogen chloride, Cl: chlorination of the aromatic ring | -1.250 | -1.226
Nc1ncc(Br)nn1 + hydrogen chloride, Cl = Nc1ncc(Cl)nn1 + hydrogen bromide, Br: exchange of bromine for chlorine | 0.036 | 0.037
Nc1ncc(Br)nn1 + nitric acid, O[N+](=O)[O-] = Nc1nnc(Br)c([N+](=O)[O-])n1 + water, O: nitration of the aromatic ring with nitric acid | -0.911 | -0.873
CC(C)C(Br)CC1CO1 = CC(C)C=CC1CO1 + hydrogen bromide, Br: loss of hydrogen bromide | 0.774 | 0.288
CC(C)C(Br)CC1CO1 + water, O = CC(C)C(Br)CC(O)CO: opening of the epoxide with water | -0.986 | -0.526
CC(C)C(Br)CC1CO1 + methane, C = ethane, CC + CCC(Br)CC1CO1: exchange of groups with methane | 0.165 | 0.111
CC(C)C(Br)CC1CO1 + hydrogen chloride, Cl = CC(C)C(Cl)CC1CO1 + hydrogen bromide, Br: exchange of bromine for chlorine | 0.083 | 0.079